Electron affinities of radicals, calculated (isolated molecules, 298.15 K, ±0.5 kcal/mol):

{"radical": "CC(C)C1CN1[O]", "anion": "CC(C)C1CN1[O-]", "electron_affinity_kcal_per_mol": 26.7}
{"radical": "CC(C)(C)N1C[C]1C(=O)O", "anion": "CC(C)(C)N1C[C-]1C(=O)O", "electron_affinity_kcal_per_mol": 37.9}
{"radical": "CCN1C[C]1C#N", "anion": "CCN1C[C-]1C#N", "electron_affinity_kcal_per_mol": 40.4}
{"radical": "[CH2]C(=O)ON1CC1C(C)=O", "anion": "[CH2-]C(=O)ON1CC1C(C)=O", "electron_affinity_kcal_per_mol": 45.7}
{"radical": "[CH2]C(=O)C1CN1OC(C)=O", "anion": "[CH2-]C(=O)C1CN1OC(C)=O", "electron_affinity_kcal_per_mol": 55.4}
{"radical": "CC(C)(C)N1CC1C([O])=O", "anion": "CC(C)(C)N1CC1C(=O)[O-]", "electron_affinity_kcal_per_mol": 80.0}